# Computed acidities (gas phase, 298.15 K, ±0.5 kcal/mol)

## CC(=O)NC1CCCOC1C#N

ion formed	atom	deprotonation enthalpy (kcal/mol)
CC(=O)[N-]C1CCCOC1C#N	N	347.8
CC(=O)NC1CCCO[C-]1C#N	C	365.9
[CH2-]C(=O)NC1CCCOC1C#N	C	367.6

## CC(=O)NC1CCCS1

ion formed	atom	deprotonation enthalpy (kcal/mol)
CC(=O)[N-]C1CCCS1	N	355.5
[CH2-]C(=O)NC1CCCS1	C	373.1

## CC(=O)NC1CCNCO1

ion formed	atom	deprotonation enthalpy (kcal/mol)
CC(=O)[N-]C1CCNCO1	N	348.8
[CH2-]C(=O)NC1CCNCO1	C	368.8
CC(=O)NC1CC[N-]CO1	N	369.3

## CC(=O)NC1CCNc2nc3ccccc3nc2C1

ion formed	atom	deprotonation enthalpy (kcal/mol)
CC(=O)[N-]C1CCNc2nc3ccccc3nc2C1	N	350.8
CC(=O)NC1CC[N-]c2nc3ccccc3nc2C1	N	352.1
[CH2-]C(=O)NC1CCNc2nc3ccccc3nc2C1	C	369.2